## Enthalpies of homolysis, computed (isolated molecules, 298.15 K, ±0.5 kcal/mol)

### ONc1ccccc1

bond: radicals formed | enthalpy of homolysis (kcal/mol)
- N-O: [OH] (hydroxyl radical) + [NH]c1ccccc1 | 49.9
- C-N: [NH]O + [c]1ccccc1 (phenyl radical) | 84.2
- O-H: [O]Nc1ccccc1 + [H] (hydrogen atom) | 71.2
- N-H: O[N]c1ccccc1 + [H] (hydrogen atom) | 73.9
- C-H: ONc1[c]cccc1 + [H] (hydrogen atom) | 113.2
- C-H: ONc1c[c]ccc1 + [H] (hydrogen atom) | 112.5
- C-H: ONc1cc[c]cc1 + [H] (hydrogen atom) | 113.5

### C#CCOC(=O)C(N)C(N)=O

- C-C: [C]#C + [CH2]OC(=O)C(N)C(N)=O | 121.5
- C-O: C#C[CH2] + NC(=O)C(N)C([O])=O | 75.7
- C-O: C#CC[O] + NC(=O)C(N)[C]=O | 101.0
- C-C: C#CCO[C]=O + N[CH]C(N)=O | 75.5
- C-N: C#CCOC(=O)[CH]C(N)=O + [NH2] (amino radical) | 79.0
- C-C: C#CCOC(=O)[CH]N + N[C]=O | 68.2
- C-N: C#CCOC(=O)C(N)[C]=O + [NH2] (amino radical) | 101.4
- C-H: [C]#CCOC(=O)C(N)C(N)=O + [H] (hydrogen atom) | 133.5
- C-H: C#C[CH]OC(=O)C(N)C(N)=O + [H] (hydrogen atom) | 88.2
- C-H: C#CCOC(=O)[C](N)C(N)=O + [H] (hydrogen atom) | 70.9
- N-H: C#CCOC(=O)C([NH])C(N)=O + [H] (hydrogen atom) | 102.0
- N-H: C#CCOC(=O)C(N)C([NH])=O + [H] (hydrogen atom) | 115.3

### N#CCCC(N)(O)F

- C-C: [C]#N + [CH2]CC(N)(O)F | 120.4
- C-C: [CH2]C#N + [CH2]C(N)(O)F | 85.5
- C-C: [CH2]CC#N + N[C](O)F | 93.4
- C-N: N#CCC[C](O)F + [NH2] (amino radical) | 95.8
- C-O: N#CCC[C](N)F + [OH] (hydroxyl radical) | 104.1
- C-F: N#CCC[C](N)O + [F] (fluorine atom) | 120.6
- C-H: N#C[CH]CC(N)(O)F + [H] (hydrogen atom) | 93.5
- C-H: N#CC[CH]C(N)(O)F + [H] (hydrogen atom) | 102.0
- N-H: N#CCCC([NH])(O)F + [H] (hydrogen atom) | 106.2
- O-H: N#CCCC(N)([O])F + [H] (hydrogen atom) | 107.7